**Isomers (computed, isolated molecules, 298.15 K)**

C14H26FN2O4P (±0.3 kcal/mol)

| isomer | ΔH relative to the lowest isomer listed (kcal/mol) |
| --- | --- |
| CO[C@]12CCC[C@H](F)[C@H]1CN(P(C)C)CCC[C@]2(O)[N+](=O)[O-] | 1.6 |
| CO[C@]12CCC[C@H](F)[C@@H]1CN(P(C)C)CCC[C@@]2(O)[N+](=O)[O-] | 1.5 |
| CO[C@]12CCC[C@H](F)[C@H]1CN(P(C)C)CCC[C@@]2(O)[N+](=O)[O-] | 1.1 |
| CO[C@]12CCC[C@H](F)[C@@H]1CN(P(C)C)CCC[C@]2(O)[N+](=O)[O-] | 0.0 |

C16H28O3 (±0.3 kcal/mol)

| isomer | ΔH relative to the lowest isomer listed (kcal/mol) |
| --- | --- |
| CC[C@H]1C[C@]23CCC(OC)(OC)[C@@H]2OC[C@H]3C[C@H]1C | 44.8 |
| CC[C@H]1C[C@]23CCC(OC)(OC)[C@@H]2OC[C@@H]3C[C@@H]1C | 19.6 |
| CC[C@H]1C[C@]23CCC(OC)(OC)[C@H]2OC[C@H]3C[C@H]1C | 8.2 |
| CC[C@H]1C[C@]23CCC(OC)(OC)[C@H]2OC[C@@H]3C[C@@H]1C | 0.0 |

C4H8N2O3 (±0.19 kcal/mol)

| isomer | ΔH relative to the lowest isomer listed (kcal/mol) |
| --- | --- |
| O=[N+]([O-])C/N=C\CCO | 5.0 |
| O=[N+]([O-])C/N=C/CCO | 0.0 |

C5H7NO5S2 (±0.6 kcal/mol)

| isomer | ΔH relative to the lowest isomer listed (kcal/mol) |
| --- | --- |
| CS(=O)(=O)c1cc(S(C)(=O)=O)on1 | 23.9 |
| O=C(O)[C@H]1C[C@H]([N+](=O)[O-])S[C@H](O)S1 | 14.6 |
| CS(=O)(=O)c1coc(S(C)(=O)=O)n1 | 0.0 |